## Isomers (calculated, gas phase, 298.15 K)

### C12H18O (±2 kJ/mol)

| isomer | ΔH relative to the lowest isomer listed (kJ/mol) |
| --- | --- |
| C#CC[C@H](C=C)C[C@@H](C=C)CCO | 298 |
| C=CC(C=C)C[C@H](C=C)CC(C)=O | 172 |
| C[C@H](CCO)CCc1ccccc1 | 0 |

### C11H14FN4OP (±3 kJ/mol)

| isomer | ΔH relative to the lowest isomer listed (kJ/mol) |
| --- | --- |
| Cc1nnnn1[C@H](F)Oc1ccccc1P(C)C | 77 |
| CC(=O)[C@H](C#N)[P@](C)c1c(F)ncnc1N(C)C | 0 |

### C15H20N4O2S (±1.3 kJ/mol)

| isomer | ΔH relative to the lowest isomer listed (kJ/mol) |
| --- | --- |
| NS(=O)(=O)[C@@H]1CC[C@@H](CCc2cccc3cnnnc23)CC1 | 6 |
| NS(=O)(=O)[C@@H]1CC[C@H](CCc2cccc3cnnnc23)CC1 | 0 |

### C6H9NO2S (±0.8 kJ/mol)

| isomer | ΔH relative to the lowest isomer listed (kJ/mol) |
| --- | --- |
| C=C[C@](O)(C#N)C[S@@](C)=O | 2 |
| C=C[C@](O)(C#N)C[S@](C)=O | 0 |

### C10H19N5O3S (±1.2 kJ/mol)

| isomer | ΔH relative to the lowest isomer listed (kJ/mol) |
| --- | --- |
| CN[C@H]1CCC[C@H](S(=O)(=O)Nc2cocc2NN)N1 | 11 |
| CN[C@H]1CCC[C@@H](S(=O)(=O)Nc2cocc2NN)N1 | 0 |

### C11H12ClN3O (±3 kJ/mol)

| isomer | ΔH relative to the lowest isomer listed (kJ/mol) |
| --- | --- |
| CC(=O)NC[C@](N)(C#N)c1ccc(Cl)cc1 | 23 |
| N#CC[C@H](N)C(=O)NCc1ccc(Cl)cc1 | 18 |
| N#CCCNC(=O)[C@H](N)c1ccc(Cl)cc1 | 17 |
| NCCNc1nc2ccccc2c(O)c1Cl | 0 |

### C8H9NO (±1.9 kJ/mol)

| isomer | ΔH relative to the lowest isomer listed (kJ/mol) |
| --- | --- |
| C#CCCC(=N)OCC#C | 454 |
| C#Cc1cnoc1C(C)C | 356 |
| N#C/C=C\[C@H]1C[C@H]1[C@H]1CO1 | 342 |
| C#C[C@H]1C[C@H]1/C=C\C(N)=O | 318 |
| C#Cc1cc(N)c(CC)o1 | 294 |
| C/[N+]([O-])=C/c1ccccc1 | 258 |
| CC(=O)CCC=C=CC#N | 254 |
| C=Cc1cc(OC)ccn1 | 168 |
| C=C[C@H]1CC[C@H](C#N)C1=O | 164 |
| C=Cc1cccc(CO)n1 | 134 |
| CC(=O)c1cc(C)ccn1 | 62 |
| Cc1ccc(C(N)=O)cc1 | 0 |

### C10H16O2 (±0.9 kJ/mol)

| isomer | ΔH relative to the lowest isomer listed (kJ/mol) |
| --- | --- |
| C#C[C@H]1COCC[C@@H](CCO)C1 | 1 |
| C#C[C@H]1COCC[C@H](CCO)C1 | 0 |